**Conformers (computed, isolated molecules, atoms numbered as in the SMILES, hydrogens last, ±0.4 kJ/mol)**

NC(=O)[C@@H]1CCCC[C@H]1O

| conformer | shape | ΔE (kJ/mol) |
| --- | --- | --- |
| 1 | H11-N1-C2-O3 174°; N1-C2-C4-C5 -61°; C8-C9-O10-H23 -173°; C2 on C4 equatorial; O10 on C9 equatorial; hydrogen bond O10-H···O3 2.08 Å | 0.00 |
| 2 | H11-N1-C2-O3 -177°; N1-C2-C4-C5 -14°; C8-C9-O10-H23 168°; C2 on C4 equatorial; O10 on C9 equatorial; hydrogen bond O10-H···O3 1.86 Å | 1.85 |
| 3 | H11-N1-C2-O3 12°; N1-C2-C4-C5 -169°; C8-C9-O10-H23 -52°; C2 on C4 equatorial; O10 on C9 equatorial; hydrogen bond N1-H···O10 2.07 Å | 5.46 |
| 4 | H11-N1-C2-O3 8°; N1-C2-C4-C5 -178°; C8-C9-O10-H23 -61°; hydrogen bond N1-H···O10 2.14 Å | 25.01 |

NC(=O)[C@@H]1CCCC[C@@H]1S

| conformer | shape | ΔE (kJ/mol) |
| --- | --- | --- |
| 1 | H11-N1-C2-O3 -7°; N1-C2-C4-C5 -12°; C8-C9-S10-H23 161°; C2 on C4 equatorial; S10 on C9 axial | 0.00 |
| 2 | H11-N1-C2-O3 -3°; N1-C2-C4-C5 158°; C8-C9-S10-H23 179°; C2 on C4 axial; S10 on C9 equatorial | 5.94 |
| 3 | H11-N1-C2-O3 -166°; N1-C2-C4-C5 -173°; C8-C9-S10-H23 179°; C2 on C4 equatorial; S10 on C9 axial | 7.42 |
| 4 | H11-N1-C2-O3 167°; N1-C2-C4-C5 -168°; C8-C9-S10-H23 61°; C2 on C4 equatorial; S10 on C9 axial | 11.13 |